Bonds broken and formed (calculated, gas phase, 298.15 K, bond dissociation enthalpies in kJ/mol, ±2 kJ/mol)

NC(=O)c1cscc1C=O + O (water) -> O=CO (formic acid) + NC(=O)c1ccsc1; broken C-C in NC(=O)c1cscc1C=O 427.2, O-H in O (water) 496.4; formed C-O in O=CO (formic acid) 456.8, C-H in NC(=O)c1ccsc1 478.5; ΔH 923.6 - 935.3 = -11.7 kJ/mol